**Computed proton affinities of C#CCCCOc1ccccc1 (isolated molecules, 298.15 K, machine-learned potential, ±0.5 kcal/mol)**

| ion formed | atom | proton affinity (kcal/mol) |
| --- | --- | --- |
| C#CCCC[OH+]c1ccccc1 | O | 201.3 |